Computed conformers (isolated molecules, atoms numbered as in the SMILES, hydrogens last, ±0.1 kcal/mol):

C=C[C@@H](O/C=C/c1ccccc1)[S@](C)=O:

| conformer | shape | relative energy (kcal/mol) |
| --- | --- | --- |
| 1 | C1-C2-C3-O4 -3°; C2-C3-O4-C5 -166°; C3-O4-C5-C6 -177°; C5-C6-C7-C8 -25°; C2-C3-S13-C14 -78° | 0.00 |
| 2 | C1-C2-C3-O4 158°; C2-C3-O4-C5 -164°; C3-O4-C5-C6 175°; C5-C6-C7-C8 156°; C2-C3-S13-C14 -68° | 0.76 |
| 3 | C1-C2-C3-O4 -4°; C2-C3-O4-C5 -151°; C3-O4-C5-C6 -22°; C5-C6-C7-C8 156°; C2-C3-S13-C14 -90° | 0.87 |
| 4 | C1-C2-C3-O4 1°; C2-C3-O4-C5 -88°; C3-O4-C5-C6 11°; C5-C6-C7-C8 -153°; C2-C3-S13-C14 169° | 1.30 |
| 5 | C1-C2-C3-O4 156°; C2-C3-O4-C5 -80°; C3-O4-C5-C6 4°; C5-C6-C7-C8 -154°; C2-C3-S13-C14 176° | 1.75 |

C=C[C@@H](O/C=C\c1ccccc1)[S@@](C)=O:

| conformer | shape | relative energy (kcal/mol) |
| --- | --- | --- |
| 1 | C1-C2-C3-O4 5°; C2-C3-O4-C5 -167°; C3-O4-C5-C6 -157°; C5-C6-C7-C8 -8°; C2-C3-S13-C14 -63° | 0.00 |
| 2 | C1-C2-C3-O4 163°; C2-C3-O4-C5 -166°; C3-O4-C5-C6 -158°; C5-C6-C7-C8 -12°; C2-C3-S13-C14 -56° | 0.91 |
| 3 | C1-C2-C3-O4 0°; C2-C3-O4-C5 -84°; C3-O4-C5-C6 170°; C5-C6-C7-C8 -168°; C2-C3-S13-C14 -61° | 1.01 |
| 4 | C1-C2-C3-O4 1°; C2-C3-O4-C5 -84°; C3-O4-C5-C6 173°; C5-C6-C7-C8 -171°; C2-C3-S13-C14 -61° | 1.04 |

C=C[C@@H](O/C=C\c1ccccc1)[S@](C)=O:

| conformer | shape | relative energy (kcal/mol) |
| --- | --- | --- |
| 1 | C1-C2-C3-O4 -2°; C2-C3-O4-C5 -163°; C3-O4-C5-C6 -168°; C5-C6-C7-C8 179°; C2-C3-S13-C14 -79° | 0.00 |
| 2 | C1-C2-C3-O4 165°; C2-C3-O4-C5 -167°; C3-O4-C5-C6 -164°; C5-C6-C7-C8 166°; C2-C3-S13-C14 -71° | 1.06 |
| 3 | C1-C2-C3-O4 142°; C2-C3-O4-C5 -74°; C3-O4-C5-C6 -166°; C5-C6-C7-C8 167°; C2-C3-S13-C14 176° | 2.24 |
| 4 | C1-C2-C3-O4 142°; C2-C3-O4-C5 -80°; C3-O4-C5-C6 -169°; C5-C6-C7-C8 -11°; C2-C3-S13-C14 176° | 2.27 |
| 5 | C1-C2-C3-O4 130°; C2-C3-O4-C5 -165°; C3-O4-C5-C6 -152°; C5-C6-C7-C8 21°; C2-C3-S13-C14 65° | 2.76 |

NC(=O)NC(=S)N[SiH3]:

| conformer | shape | relative energy (kcal/mol) |
| --- | --- | --- |
| 1 | H9-N1-C2-O3 -12°; N1-C2-N4-C5 180°; C2-N4-C5-S6 -180°; N4-C5-N7-Si8 179°; hydrogen bond N7-H···O3 1.87 Å | 0.00 |
| 2 | H9-N1-C2-O3 -2°; N1-C2-N4-C5 -2°; C2-N4-C5-S6 1°; N4-C5-N7-Si8 179° | 2.74 |
| 3 | H9-N1-C2-O3 173°; N1-C2-N4-C5 4°; C2-N4-C5-S6 5°; N4-C5-N7-Si8 19° | 5.96 |
| 4 | H9-N1-C2-O3 -9°; N1-C2-N4-C5 20°; C2-N4-C5-S6 -172°; N4-C5-N7-Si8 178° | 6.03 |